## Bond lengths and angles, computed (isolated molecules, atoms numbered as in the SMILES, hydrogens last)

### COC(=O)CC(C)(C)c1cccc(C)c1

bond	length (Å)
C1-O2	1.431
O2-C3	1.342
C3=O4	1.206
C3-C5	1.505
C5-C6	1.550
C6-C7	1.532
C6-C8	1.527
C6-C9	1.526
C9:C10	1.399
C10:C11	1.386
C11:C12	1.392
C12:C13	1.390
C13-C14	1.503
C13:C15	1.398
C15:C9	1.393

angle	value (degrees)
C1-O2-C3	114.4
O2-C3-O4	123.2
O2-C3-C5	111.6
O4-C3-C5	125.3
C3-C5-C6	112.1
C5-C6-C7	107.7
C5-C6-C8	109.4
C5-C6-C9	109.1
C7-C6-C8	108.0
C7-C6-C9	109.9
C8-C6-C9	112.6
C6-C9-C10	119.8
C6-C9-C15	122.2
C10-C9-C15	117.9

### ON1CCN(S)CC1

bond	length (Å)
O1-N2	1.439
N2-C3	1.457
C3-C4	1.517
C4-N5	1.460
N5-S6	1.690
N5-C7	1.460
C7-C8	1.517
C8-N2	1.457

angle	value (degrees)
O1-N2-C3	106.0
O1-N2-C8	106.0
C3-N2-C8	109.5
N2-C3-C4	108.9
C3-C4-N5	109.7
C4-N5-S6	113.9
C4-N5-C7	110.8
S6-N5-C7	113.9
N5-C7-C8	109.7
C7-C8-N2	108.9